Computed bonds broken and formed (gas phase, 298.15 K, bond dissociation enthalpies in kcal/mol, from a machine-learned potential, ±0.6 kcal/mol)

O=C(O)COc1cccc(-c2ccccc2)c1 + C -> Cc1ccccc1 + O=C(O)COc1ccccc1: ΔH 7.4 kcal/mol
  broken: C-C in O=C(O)COc1cccc(-c2ccccc2)c1 118.2, C-H in C 104.7
  formed: C-C in Cc1ccccc1 103.0, C-H in O=C(O)COc1ccccc1 112.5

O=C(O)COc1cccc(Br)c1 + C -> CCOc1cccc(Br)c1 + O=CO: ΔH 4.1 kcal/mol
  broken: C-C in O=C(O)COc1cccc(Br)c1 87.1, C-H in C 104.7
  formed: C-C in CCOc1cccc(Br)c1 89.3, C-H in O=CO 98.4

O=C(O)c1cccc(OCBr)c1 + CCl -> COc1cccc(C(=O)O)c1 + ClCBr: ΔH 4.6 kcal/mol
  broken: O-C in O=C(O)c1cccc(OCBr)c1 67.5, C-Cl in CCl 83.6
  formed: O-C in COc1cccc(C(=O)O)c1 67.0, C-Cl in ClCBr 79.5

O=C(O)c1cccc(OCCc2ccccc2)c1 + ClCl -> O=C(O)Cl + Clc1cccc(OCCc2ccccc2)c1: ΔH -16.1 kcal/mol
  broken: C-C in O=C(O)c1cccc(OCCc2ccccc2)c1 107.0, Cl-Cl in ClCl 57.8
  formed: C-Cl in O=C(O)Cl 84.1, C-Cl in Clc1cccc(OCCc2ccccc2)c1 96.8

O=C(O)c1cccc(OCCl)c1 + [H][H] -> OCCl + O=C(O)c1ccccc1: ΔH -13.9 kcal/mol
  broken: O-C in O=C(O)c1cccc(OCCl)c1 100.2, H-H in [H][H] 104.1
  formed: O-H in OCCl 105.2, C-H in O=C(O)c1ccccc1 113.0